# Computed reaction thermochemistry (gas phase, 298.15 K, ±3 kJ/mol)

reaction,type,heat of reaction (kJ/mol)
N#CC1CCC(C(N)=O)CC1 + O (water) = N (ammonia) + N#CC1CCC(C(=O)O)CC1,hydrolysis of the C(=O)-N bond,4
N#CC1CCC(C=O)CC1 + NO (hydroxylamine) = N#CC1CCC(C=NO)CC1 + O (water),oxime formation,-55